**Computed isomers (gas phase, 298.15 K)**

**C13H20N4O3 (±0.013 eV)**

{"isomer": "C[C@@H]1CC[C@H]2O[C@@]3([N+](=O)[O-])[C@@H](N(C)CN)C[C@@H](C#N)[C@]123", "enthalpy_above_the_lowest_of_these_ev": 1.752}
{"isomer": "C[C@@H]1CC[C@@H]2O[C@]3([N+](=O)[O-])[C@@H](N(C)CN)C[C@H](C#N)[C@@]123", "enthalpy_above_the_lowest_of_these_ev": 1.627}
{"isomer": "C[C@@H]1CC[C@@H]2O[C@]3([N+](=O)[O-])[C@H](N(C)CN)C[C@@H](C#N)[C@]123", "enthalpy_above_the_lowest_of_these_ev": 1.561}
{"isomer": "C[C@@H]1CC[C@@H]2O[C@@]3([N+](=O)[O-])[C@@H](N(C)CN)C[C@@H](C#N)[C@@]123", "enthalpy_above_the_lowest_of_these_ev": 0.000}

**C10H20FNSi (±0.01 eV)**

{"isomer": "CNC[C@@H]1[C@@H](F)[C@H]1/C=C\\[Si](C)(C)C", "enthalpy_above_the_lowest_of_these_ev": 0.073}
{"isomer": "CNC[C@@H]1[C@@H](F)[C@@H]1/C=C\\[Si](C)(C)C", "enthalpy_above_the_lowest_of_these_ev": 0.066}
{"isomer": "CNC[C@@H]1[C@@H](F)[C@H]1/C=C/[Si](C)(C)C", "enthalpy_above_the_lowest_of_these_ev": 0.016}
{"isomer": "CNC[C@@H]1[C@@H](F)[C@@H]1/C=C/[Si](C)(C)C", "enthalpy_above_the_lowest_of_these_ev": 0.000}

**C9H9NO3 (±0.02 eV)**

{"isomer": "NC(=O)/C=C/C(=O)Cc1ccco1", "enthalpy_above_the_lowest_of_these_ev": 1.511}
{"isomer": "CC(=O)c1cc(O)ccc1C(N)=O", "enthalpy_above_the_lowest_of_these_ev": 0.202}
{"isomer": "NC(=O)CC(=O)Oc1ccccc1", "enthalpy_above_the_lowest_of_these_ev": 0.000}